Deprotonation enthalpies of COC(=O)N1CCC(N(C)C)CC1=O (calculated, isolated molecules, 298.15 K, ±0.6 kcal/mol):

| ion formed | atom | deprotonation enthalpy (kcal/mol) |
| --- | --- | --- |
| COC(=O)N1CCC(N(C)C)[CH-]C1=O | C | 358.2 |